# Geometry and vibrations, calculated (gas phase, Å, at the energy minimum)

## O=C(O)c1nc(Cl)c[nH]1, C4H3ClN2O2

12
O=C(O)c1nc(Cl)c[nH]1
Cl -2.3662 1.4853 1.8908
C -1.3111 0.5353 0.9483
N -0.3839 -1.0921 -0.1471
H -2.2680 -1.4820 0.8225
C 1.6577 0.0598 -0.9467
C 0.3788 0.0182 -0.2158
C -1.4847 -0.7826 0.6020
O 2.2659 1.2457 -0.9056
N -0.1529 1.0318 0.4397
H 1.7120 1.8454 -0.3824
O 2.1010 -0.8961 -1.5244
H -0.1487 -1.9687 -0.5812

Frequencies (harmonic, cm-1): 97, 139, 146, 288, 310, 382, 497, 581, 612, 650, 662, 678, 749, 778, 793, 981, 1010, 1103, 1185, 1221, 1294, 1346, 1424, 1503, 1508, 1579, 1833, 3298, 3648, 3695
Zero-point energy: 48.6 kcal/mol
Entropy at 298.15 K (vibrations below 60 cm^-1 counted as 60): 364.2 J/(mol K)
Rotational constants (GHz): 3.900, 0.778, 0.649

## NC[C@@H](C=O)CC1CC1, C7H13NO

22
NC[C@@H](C=O)CC1CC1
C 0.1395 2.4177 -1.6368
H -2.1781 -2.1136 1.9010
C -1.0962 1.7116 -1.1504
H -0.9976 -1.6899 -0.2739
H 0.6284 2.0202 -2.5143
H 2.0269 0.5013 -0.3456
C 0.1917 1.5875 -0.3872
C 0.9550 0.2900 -0.4014
N -1.1820 -1.9525 1.8502
H 0.2460 2.1360 0.5449
H -1.5240 -0.2881 0.6560
C -0.8614 -1.1517 0.6722
C 1.5591 -1.7963 0.7452
H -1.8886 2.3094 -0.7267
H 0.7862 -0.2155 -1.3573
O 1.2769 -2.9569 0.5599
H -0.7396 -2.8585 1.7691
H 2.6139 -1.5019 0.9023
H -1.4263 0.8456 -1.7057
H 0.7152 -0.1277 1.6936
H 0.1821 3.4913 -1.5399
C 0.5731 -0.6579 0.7448

Frequencies (harmonic, cm-1): 56, 78, 105, 146, 189, 224, 274, 308, 327, 338, 406, 508, 682, 778, 798, 832, 841, 874, 881, 932, 952, 979, 1023, 1048, 1071, 1078, 1088, 1138, 1160, 1170, 1196, 1204, 1229, 1253, 1298, 1330, 1351, 1390, 1411, 1429, 1444, 1473, 1491, 1508, 1520, 1660, 1773, 2913, 2987, 3012, 3021, 3057, 3101, 3141, 3146, 3152, 3228, 3241, 3512, 3598
Zero-point energy: 122.0 kcal/mol
Entropy at 298.15 K (vibrations below 60 cm^-1 counted as 60): 410.9 J/(mol K)
Rotational constants (GHz): 2.995, 0.897, 0.747

## CCN(CN)[C@@H]1[C@@H](C=O)CN[C@H]1OCCN, C10H22N4O2

38
CCN(CN)[C@@H]1[C@@H](C=O)CN[C@H]1OCCN
C -1.8381 -0.2358 1.5902
O -1.7621 1.3678 -2.0812
H -2.9709 -0.2168 -1.8761
H -2.2588 -0.8496 2.3855
C -1.9476 0.1955 -1.8401
C 1.9971 1.6495 0.5756
H 2.3423 -1.0066 -2.0844
H -1.2963 1.7414 1.3984
H -1.2415 -2.6350 2.0838
N 0.1226 3.0907 -0.0287
H 1.9030 -0.9180 0.3953
C 1.5504 3.0649 0.2894
H 2.1816 3.4783 -0.5042
H 0.8101 -3.0092 -0.1536
C -0.1611 -0.3234 -0.1215
H 3.0349 1.6401 0.9213
H -0.9271 1.0635 2.8346
H -0.3411 0.7410 -0.0016
N -0.6348 -0.9356 1.1100
H -0.0428 2.6840 -0.9429
O 1.8931 0.8810 -0.6167
C -0.8375 -0.7479 -1.4670
C 0.4025 -3.1910 0.8390
H -0.2066 4.0450 -0.0783
H -2.5998 -0.1732 0.7980
H 0.1707 -4.2525 0.9229
C -0.8532 -2.3785 1.0976
H 1.7143 3.6621 1.1876
H 0.4489 0.3128 -2.8365
H 1.1662 -2.9490 1.5774
C 0.3250 -0.7074 -2.4635
H -1.2232 -1.7637 -1.3952
N -1.6257 1.0910 2.1038
N 1.4464 -1.1578 -1.6402
H -1.6350 -2.6711 0.3791
H 1.3664 1.2232 1.3597
H 0.1729 -1.3808 -3.3053
C 1.3549 -0.4290 -0.4120

Frequencies (harmonic, cm-1): 42, 47, 74, 84, 96, 111, 126, 149, 180, 186, 224, 230, 244, 258, 285, 307, 325, 342, 363, 378, 426, 442, 468, 504, 525, 559, 590, 692, 716, 814, 827, 856, 861, 876, 892, 924, 927, 933, 949, 985, 1000, 1011, 1028, 1048, 1067, 1077, 1106, 1114, 1120, 1130, 1147, 1154, 1180, 1184, 1204, 1218, 1238, 1270, 1286, 1288, 1294, 1330, 1344, 1351, 1357, 1369, 1383, 1396, 1398, 1416, 1417, 1420, 1436, 1444, 1450, 1468, 1503, 1503, 1506, 1515, 1519, 1527, 1534, 1663, 1690, 1756, 2933, 2936, 2951, 3003, 3014, 3030, 3040, 3060, 3065, 3069, 3079, 3087, 3089, 3104, 3115, 3131, 3132, 3476, 3491, 3545, 3573, 3581
Zero-point energy: 213.3 kcal/mol
Entropy at 298.15 K (vibrations below 60 cm^-1 counted as 60): 550.3 J/(mol K)
Rotational constants (GHz): 0.586, 0.454, 0.428

## CCN(CN)[C@@H]1[C@@H](OCCN)NC[C@@H]1C=O, C10H22N4O2

38
CCN(CN)[C@@H]1[C@@H](OCCN)NC[C@@H]1C=O
N -0.5151 -1.2638 -0.7161
H 2.1899 2.1597 -1.9587
H -0.6630 1.2362 0.2788
H -0.0383 -3.2233 1.2243
H 0.4337 -1.7676 1.8305
C 1.2439 1.8347 -1.5351
H 0.4730 2.5235 -1.8882
H 1.2829 2.5904 3.1827
H -2.0120 -2.2427 0.3129
H 0.4326 -2.0729 -2.3725
H 1.5119 -0.8129 -0.2379
H -0.0001 0.4803 3.5874
C -0.0838 -2.4337 -1.4844
H -0.8713 -4.0843 -2.6033
H 2.2065 1.6045 0.2503
N -0.3626 -2.3255 1.5537
C 0.5893 -0.3211 -0.5896
H 1.6777 -0.1051 -2.4911
H -1.5291 -0.7170 1.0075
C -0.1610 1.0956 2.7036
H -0.2934 2.7883 3.9465
H 0.3196 3.3761 1.1610
C 0.3596 0.8528 0.3718
H -1.2207 0.9329 -2.3932
O 0.6330 0.4775 1.6900
C -1.2394 -3.3108 -1.9310
H 0.6509 -3.0258 -0.9176
H -0.2334 4.4001 2.3071
H -1.7336 -3.8083 -1.0984
H -1.9765 -2.7135 -2.4654
C 0.8774 0.3812 -1.9382
C -0.3611 0.3713 -2.8002
C -1.1482 -1.6289 0.5550
C 0.2018 2.5343 3.0076
O -0.4314 -0.1669 -3.8784
N -0.2811 3.4467 1.9763
H -1.2169 1.0429 2.4237
N 1.2886 1.8951 -0.0714

Frequencies (harmonic, cm-1): 38, 42, 52, 70, 72, 104, 120, 153, 174, 189, 204, 225, 260, 294, 312, 335, 344, 350, 356, 396, 403, 447, 472, 478, 548, 556, 598, 622, 727, 798, 823, 842, 849, 872, 873, 906, 913, 938, 955, 967, 990, 1019, 1041, 1065, 1088, 1093, 1099, 1113, 1127, 1128, 1145, 1149, 1160, 1175, 1214, 1222, 1254, 1260, 1298, 1306, 1309, 1321, 1328, 1345, 1368, 1376, 1381, 1392, 1402, 1406, 1409, 1418, 1423, 1434, 1440, 1462, 1493, 1494, 1496, 1505, 1510, 1517, 1526, 1652, 1672, 1776, 2926, 2933, 2947, 2990, 3019, 3029, 3036, 3046, 3071, 3092, 3095, 3104, 3108, 3122, 3129, 3129, 3139, 3463, 3490, 3516, 3579, 3611
Zero-point energy: 213.1 kcal/mol
Entropy at 298.15 K (vibrations below 60 cm^-1 counted as 60): 556.5 J/(mol K)
Rotational constants (GHz): 0.742, 0.386, 0.281

## CCN(CN)[C@@H]1[C@H](C=O)CN[C@@H]1OCCN, C10H22N4O2

38
CCN(CN)[C@@H]1[C@H](C=O)CN[C@@H]1OCCN
O 0.4589 0.7390 1.3067
H -3.1144 0.8062 -1.8106
N -0.3399 -0.9663 -0.7714
C 0.1410 1.7622 2.2426
H 2.2036 2.5205 0.3999
H -1.1080 -3.8837 -1.9680
H -1.5757 -0.1533 2.3722
H -2.3690 -1.2151 -0.5869
H 3.2251 0.4411 0.9138
C -2.1059 0.4218 -1.9610
N -1.8471 0.6090 2.9812
N 1.9857 1.7596 -0.2278
H -1.8156 2.1396 1.4681
H 0.5553 2.7239 1.9245
O 2.2776 -2.8364 0.1084
H -1.5691 2.6697 3.1322
C 0.7170 0.0076 -0.9589
C 2.9217 0.6335 -0.1208
C 2.1278 -0.5711 -0.6672
N -1.0245 -3.1808 -1.2463
H 3.8165 0.8297 -0.7067
H -2.1197 -0.1871 -2.8637
H 0.7302 0.4279 -1.9740
H -1.7440 0.2466 0.1529
H 2.5845 -0.9842 -1.5631
H 0.8101 -2.2904 -1.8652
C -0.2470 -2.0556 -1.7335
C -1.3567 1.8637 2.4276
C 0.6738 1.2126 -0.0166
H -0.0892 1.9498 -0.2768
H -0.5386 -3.6037 -0.4652
C -1.6828 -0.3834 -0.7329
H -1.4514 1.2749 -2.1410
C 2.0325 -1.6784 0.3575
H -0.6436 -1.7742 -2.7185
H 0.6037 1.4802 3.1876
H 1.7334 -1.3611 1.3681
H -2.8561 0.6058 3.0330

Frequencies (harmonic, cm-1): 37, 52, 60, 71, 86, 99, 126, 134, 150, 190, 195, 229, 238, 252, 276, 296, 299, 337, 350, 365, 398, 437, 443, 500, 524, 562, 613, 677, 746, 795, 808, 846, 860, 874, 878, 888, 918, 923, 959, 973, 992, 1024, 1027, 1053, 1070, 1081, 1094, 1108, 1118, 1123, 1141, 1148, 1160, 1193, 1222, 1227, 1240, 1256, 1263, 1272, 1292, 1312, 1339, 1350, 1361, 1367, 1377, 1379, 1394, 1402, 1410, 1411, 1419, 1438, 1456, 1460, 1497, 1501, 1503, 1511, 1515, 1525, 1541, 1651, 1657, 1765, 2964, 2968, 2973, 2989, 3002, 3017, 3040, 3056, 3067, 3068, 3078, 3099, 3099, 3106, 3114, 3116, 3132, 3502, 3504, 3558, 3593, 3593
Zero-point energy: 212.6 kcal/mol
Entropy at 298.15 K (vibrations below 60 cm^-1 counted as 60): 562.3 J/(mol K)
Rotational constants (GHz): 0.586, 0.450, 0.353

## NC[C@@H]1c2c(Br)ccc(C(F)(F)F)c2C[C@@H]1S(N)(=O)=O, C11H12BrF3N2O2S

32
NC[C@@H]1c2c(Br)ccc(C(F)(F)F)c2C[C@@H]1S(N)(=O)=O
N -0.2304 -1.8770 -2.7437
Br 3.2350 -2.0557 0.2084
F -2.0797 0.9783 3.1344
H -1.8850 0.4869 0.3362
F -0.6835 2.6137 3.1388
C 0.0551 0.3983 1.2609
H -1.0590 -1.7149 -0.7996
H 0.4468 1.7774 -1.1291
H -1.2103 -1.8879 -2.9930
H 1.5079 -0.2810 -1.5681
H 2.9045 -1.4778 3.0706
C 2.1025 -0.9586 2.5679
H 0.1695 -2.7599 -3.0241
C 0.6183 -0.3631 -0.9423
H 0.0850 1.6245 -3.9622
N -0.5284 0.8582 -3.7296
H -0.1097 -0.0723 -3.7421
C -0.8144 1.3096 3.4217
H -1.1748 2.0767 0.5965
C -0.9467 1.0456 0.3394
H 0.5163 -2.4867 -0.8758
C 1.9798 -1.0387 1.1860
C -0.0883 -1.6828 -1.2948
H 1.2794 -0.1405 4.3672
C 1.1881 -0.2032 3.2934
C -0.2325 0.9301 -1.0177
C 0.1615 0.4765 2.6449
C 0.9623 -0.3650 0.5266
O -1.8019 2.4677 -2.3719
O -2.3306 0.0415 -2.2691
F -0.6571 1.1748 4.7398
S -1.3797 1.1053 -2.3697

Frequencies (harmonic, cm-1): 36, 43, 64, 73, 82, 117, 130, 153, 166, 191, 200, 221, 232, 238, 263, 306, 321, 334, 357, 381, 399, 408, 435, 493, 498, 519, 533, 544, 584, 598, 616, 637, 652, 681, 716, 747, 770, 801, 841, 882, 893, 903, 922, 949, 965, 975, 982, 1034, 1084, 1124, 1134, 1138, 1157, 1165, 1178, 1192, 1198, 1209, 1218, 1222, 1264, 1285, 1316, 1326, 1336, 1353, 1364, 1390, 1409, 1415, 1444, 1484, 1494, 1510, 1587, 1636, 1638, 1649, 3052, 3057, 3065, 3075, 3105, 3134, 3209, 3223, 3384, 3521, 3611, 3624
Zero-point energy: 147.1 kcal/mol
Entropy at 298.15 K (vibrations below 60 cm^-1 counted as 60): 586.5 J/(mol K)
Rotational constants (GHz): 0.247, 0.225, 0.128